Geometry (calculated, gas phase, Å, at the energy minimum):

**NCc1ccncc1C1CC1, C9H12N2**

23
NCc1ccncc1C1CC1
H 1.4533 2.7691 -0.1655
H -3.0708 -1.0909 1.1143
C 0.1176 1.9506 1.3971
C -1.0367 -1.2761 0.9775
H -0.6507 2.3170 2.0608
H -0.1394 3.6376 -0.0314
H -2.5650 -1.6366 -0.3313
H 1.6016 1.2996 -1.8862
C 0.3605 0.2212 -0.5129
N -2.3548 -0.9792 0.4088
C 0.0292 -1.0641 -0.0604
C 1.3332 0.3227 -1.5041
C 0.4220 2.7346 0.1512
C 0.7040 -2.1437 -0.6150
H 0.4876 -3.1518 -0.2856
N 1.9855 -0.7117 -2.0454
H -0.8732 -0.5850 1.8052
H -0.9485 -2.2941 1.3705
C -0.3060 1.4269 0.0466
H 0.9471 1.4541 1.8794
H -1.3680 1.4776 -0.1482
C 1.6674 -1.9232 -1.5932
H 2.2042 -2.7547 -2.0321

Rotational constants (GHz): 1.424, 1.086, 0.682

**NCc1ccncc1CN, C7H11N3**

21
NCc1ccncc1CN
H -2.2112 0.7763 1.6542
H 0.7138 -0.6920 1.8533
H 1.7091 -2.7187 1.1220
C 1.3420 -0.7098 0.9643
N -1.7914 -0.1443 1.6744
H 2.6804 1.1272 -0.4783
H 1.9435 -2.1340 -0.3759
H -0.3616 2.6796 -2.7510
H -2.4962 -0.6539 -0.2934
N 1.2404 1.9817 -1.6708
C -0.0540 1.9823 -1.9822
C -0.9879 1.1483 -1.3749
C 0.7795 0.2393 -0.0556
C 1.6242 1.1182 -0.7245
H -2.4405 -0.7518 2.1565
N 1.3373 -2.0785 0.4326
H 2.3394 -0.3591 1.2495
H -2.0273 1.1957 -1.6725
H -1.1799 -1.6369 0.3606
C -0.5802 0.2561 -0.3925
C -1.5794 -0.6258 0.3042

Rotational constants (GHz): 1.792, 1.225, 0.828

**NCc1ccncc1F, C6H7FN2**

16
NCc1ccncc1F
C 0.3559 0.5440 -2.0910
H 0.3260 1.6264 1.5461
H -0.9973 -0.3018 2.1602
H -1.9010 -1.1234 0.9018
H -0.1075 -2.6323 0.6316
H 0.3667 0.2482 -3.1315
H 0.8005 -1.8583 1.7346
H 1.3704 3.0013 -0.2346
C -0.2386 -0.2704 -1.1458
C -0.8977 -0.8454 1.2216
N 0.9280 1.7050 -1.7649
F -0.7935 -1.4312 -1.5411
C -0.2793 0.0707 0.1973
N -0.1528 -2.0748 1.4743
C 0.9021 2.0572 -0.4783
C 0.3181 1.2848 0.5197

Rotational constants (GHz): 2.834, 1.426, 1.016